# Computed enthalpies of homolysis (isolated molecules, 298.15 K, from a machine-learned potential, ±0.019 eV)

## FC1C=N1

| bond | radicals formed | enthalpy of homolysis (eV) |
| --- | --- | --- |
| C-F | [F] + [CH]1C=N1 | 5.225 |
| C-H | F[C]1C=N1 + [H] | 4.684 |
| C-H | FC1[C]=N1 + [H] | 4.371 |

## N#CCC(=S)CN

| bond | radicals formed | enthalpy of homolysis (eV) |
| --- | --- | --- |
| C-C | [C]#N + [CH2]C(=S)CN | 4.344 |
| C-C | [CH2]C#N + NC[C]=S | 3.226 |
| C-C | N#CC[C]=S + [CH2]N | 3.467 |
| C-N | [CH2]C(=S)CC#N + [NH2] | 2.899 |
| C-H | N#C[CH]C(=S)CN + [H] | 3.480 |
| C-H | N#CCC(=S)[CH]N + [H] | 2.865 |
| N-H | N#CCC(=S)C[NH] + [H] | 4.353 |

## Nc1ccc(CO)o1

| bond | radicals formed | enthalpy of homolysis (eV) |
| --- | --- | --- |
| C-N | [NH2] + OCc1cc[c]o1 | 4.813 |
| C-C | Nc1cc[c]o1 + [CH2]O | 4.709 |
| C-O | [CH2]c1ccc(N)o1 + [OH] | 3.287 |
| N-H | [NH]c1ccc(CO)o1 + [H] | 3.393 |
| C-H | Nc1[c]cc(CO)o1 + [H] | 5.228 |
| C-H | Nc1c[c]c(CO)o1 + [H] | 5.187 |
| C-H | Nc1ccc([CH]O)o1 + [H] | 3.506 |
| O-H | Nc1ccc(C[O])o1 + [H] | 4.603 |

## CC(=CN)C1CCC1

| bond | radicals formed | enthalpy of homolysis (eV) |
| --- | --- | --- |
| C-C | [CH3] + NC=[C]C1CCC1 | 4.310 |
| C-N | [CH]=C(C)C1CCC1 + [NH2] | 4.366 |
| C-C | C[C]=CN + [CH]1CCC1 | 4.359 |
| C-H | [CH2]C(=CN)C1CCC1 + [H] | 3.680 |
| C-H | CC(=[C]N)C1CCC1 + [H] | 4.585 |
| N-H | CC(=C[NH])C1CCC1 + [H] | 3.640 |
| C-H | CC(=CN)[C]1CCC1 + [H] | 3.588 |
| C-H | CC(=CN)C1[CH]CC1 + [H] | 4.371 |
| C-H | CC(=CN)C1C[CH]C1 + [H] | 4.360 |

## C=COS(C)(=O)=O

| bond | radicals formed | enthalpy of homolysis (eV) |
| --- | --- | --- |
| C-O | [CH]=C + CS([O])(=O)=O | 4.240 |
| O-S | C=C[O] + C[S](=O)=O | 2.429 |
| C-S | C=CO[S](=O)=O + [CH3] | 3.372 |
| C-H | [CH]=COS(C)(=O)=O + [H] | 4.945 |
| C-H | C=[C]OS(C)(=O)=O + [H] | 4.827 |
| C-H | [CH2]S(=O)(=O)OC=C + [H] | 4.502 |

## CC=CC(N)=O

| bond | radicals formed | enthalpy of homolysis (eV) |
| --- | --- | --- |
| C-C | [CH3] + [CH]=CC(N)=O | 4.440 |
| C-C | [CH]=CC + N[C]=O | 4.339 |
| C-N | CC=C[C]=O + [NH2] | 4.227 |
| C-H | [CH2]C=CC(N)=O + [H] | 3.726 |
| C-H | C[C]=CC(N)=O + [H] | 4.681 |
| C-H | CC=[C]C(N)=O + [H] | 4.793 |
| N-H | CC=CC([NH])=O + [H] | 4.819 |